Conformers, calculated (gas phase, atoms numbered as in the SMILES, hydrogens last, machine-learned potential, ±0.1 kcal/mol):

CC(=O)O[C@H](C)C[S@@](C)=O

conformer	shape	ΔE (kcal/mol)
1	C1-C2-O4-C5 -171°; C2-O4-C5-C6 -167°; O4-C5-C7-S8 44°; C5-C7-S8-C9 168°	0.00
2	C1-C2-O4-C5 -178°; C2-O4-C5-C6 -82°; O4-C5-C7-S8 -65°; C5-C7-S8-C9 -172°	0.03
3	C1-C2-O4-C5 179°; C2-O4-C5-C6 -160°; O4-C5-C7-S8 -166°; C5-C7-S8-C9 178°	0.14
4	C1-C2-O4-C5 -169°; C2-O4-C5-C6 -134°; O4-C5-C7-S8 -63°; C5-C7-S8-C9 -58°	0.23
5	C1-C2-O4-C5 178°; C2-O4-C5-C6 -83°; O4-C5-C7-S8 -165°; C5-C7-S8-C9 177°	1.07

CC(=O)O[C@H](C)Cc1ccc([N+](=O)[O-])cc1

conformer	shape	ΔE (kcal/mol)
1	C1-C2-O4-C5 -179°; C2-O4-C5-C6 -158°; O4-C5-C7-C8 -169°; C5-C7-C8-C9 75°; C10-C11-N12-O13 -180°	0.00
2	C1-C2-O4-C5 -179°; C2-O4-C5-C6 -85°; O4-C5-C7-C8 -63°; C5-C7-C8-C9 91°; C10-C11-N12-O13 0°	0.30
3	C1-C2-O4-C5 -177°; C2-O4-C5-C6 -135°; O4-C5-C7-C8 -60°; C5-C7-C8-C9 -81°; C10-C11-N12-O13 180°	0.47
4	C1-C2-O4-C5 -179°; C2-O4-C5-C6 -160°; O4-C5-C7-C8 55°; C5-C7-C8-C9 -89°; C10-C11-N12-O13 0°	0.66
5	C1-C2-O4-C5 179°; C2-O4-C5-C6 -82°; O4-C5-C7-C8 -174°; C5-C7-C8-C9 73°; C10-C11-N12-O13 180°	0.89

CC(=O)O[C@H](C)Cc1ccccc1

conformer	shape	ΔE (kcal/mol)
1	C1-C2-O4-C5 -179°; C2-O4-C5-C6 -157°; O4-C5-C7-C8 -172°; C5-C7-C8-C9 74°	0.00
2	C1-C2-O4-C5 -178°; C2-O4-C5-C6 -85°; O4-C5-C7-C8 -64°; C5-C7-C8-C9 -86°	0.39
3	C1-C2-O4-C5 180°; C2-O4-C5-C6 -83°; O4-C5-C7-C8 -174°; C5-C7-C8-C9 -106°	0.62
4	C1-C2-O4-C5 -178°; C2-O4-C5-C6 -160°; O4-C5-C7-C8 55°; C5-C7-C8-C9 -88°	0.77
5	C1-C2-O4-C5 179°; C2-O4-C5-C6 -81°; O4-C5-C7-C8 68°; C5-C7-C8-C9 -79°	1.07

CC(=O)O[C@H](C)Cc1ccncc1

conformer	shape	ΔE (kcal/mol)
1	C1-C2-O4-C5 -180°; C2-O4-C5-C6 -157°; O4-C5-C7-C8 -170°; C5-C7-C8-C9 -104°	0.00
2	C1-C2-O4-C5 -178°; C2-O4-C5-C6 -85°; O4-C5-C7-C8 -63°; C5-C7-C8-C9 -84°	0.31
3	C1-C2-O4-C5 -179°; C2-O4-C5-C6 -160°; O4-C5-C7-C8 55°; C5-C7-C8-C9 91°	0.68
4	C1-C2-O4-C5 180°; C2-O4-C5-C6 -83°; O4-C5-C7-C8 -175°; C5-C7-C8-C9 -107°	0.75

CC(=O)O[C@H](C)Oc1ccccc1

conformer	shape	ΔE (kcal/mol)
1	C1-C2-O4-C5 -177°; C2-O4-C5-C6 -107°; O4-C5-O7-C8 -72°; C5-O7-C8-C9 175°	0.00
2	C1-C2-O4-C5 -176°; C2-O4-C5-C6 -107°; O4-C5-O7-C8 -73°; C5-O7-C8-C9 -4°	0.01
3	C1-C2-O4-C5 -175°; C2-O4-C5-C6 -91°; O4-C5-O7-C8 -69°; C5-O7-C8-C9 -64°	1.65

CC(=O)O[C@H](C)P(C)C

conformer	shape	ΔE (kcal/mol)
1	C1-C2-O4-C5 180°; C2-O4-C5-C6 -85°; O4-C5-P7-C8 49°	0.00
2	C1-C2-O4-C5 179°; C2-O4-C5-C6 -85°; O4-C5-P7-C8 -68°	0.85
3	C1-C2-O4-C5 -178°; C2-O4-C5-C6 -129°; O4-C5-P7-C8 -68°	1.00
4	C1-C2-O4-C5 179°; C2-O4-C5-C6 -85°; O4-C5-P7-C8 178°	1.91
5	C1-C2-O4-C5 -177°; C2-O4-C5-C6 47°; O4-C5-P7-C8 53°	4.25